## Conformers of C#C[C@H]1OC[C@@]([C@@H](O)CC)(S(C)(=O)=O)CCN1C(=O)c1nncs1, computed (isolated molecules, atoms numbered as in the SMILES, hydrogens last, ±0.1 kcal/mol)

conformer	shape	ΔE (kcal/mol)
1	C5-C6-C7-O8 69°; C6-C7-O8-H30 80°; C6-C7-C9-C10 174°; C5-C6-S11-C12 -23°; C16-N17-C18-O19 175°; hydrogen bond O8-H···O13 2.10 Å	0.00
2	C5-C6-C7-O8 45°; C6-C7-O8-H30 63°; C6-C7-C9-C10 -97°; C5-C6-S11-C12 50°; C16-N17-C18-O19 176°; hydrogen bond O8-H···O13 2.01 Å	2.85
3	C5-C6-C7-O8 50°; C6-C7-O8-H30 57°; C6-C7-C9-C10 164°; C5-C6-S11-C12 164°; C16-N17-C18-O19 2°; hydrogen bond O8-H···O13 1.95 Å	2.94
4	C5-C6-C7-O8 46°; C6-C7-O8-H30 62°; C6-C7-C9-C10 165°; C5-C6-S11-C12 45°; C16-N17-C18-O19 -172°; hydrogen bond O8-H···O14 1.98 Å	4.15
5	C5-C6-C7-O8 39°; C6-C7-O8-H30 -74°; C6-C7-C9-C10 69°; C5-C6-S11-C12 -70°; C16-N17-C18-O19 1°	4.92